Computed isomers (gas phase, 298.15 K)

C9H11FOSi (±0.9 kJ/mol):

isomer: relative enthalpy (kJ/mol)
- Fc1ccc(CO/C=C\[SiH3])cc1: 6
- Fc1ccc(CO/C=C/[SiH3])cc1: 0

C5H14BrNSi (±1.5 kJ/mol):

- CN(C)[C@@H](Br)CC[SiH3]: 136
- C[Si](C)(C)[C@@H](N)CBr: 0

C16H19N7 (±1.4 kJ/mol):

- C[C@@H](c1cc2cccnc2cn1)[C@@H]1N[C@@H]1C(C)(C)c1nn[nH]n1: 22
- C[C@@H](c1cc2cccnc2cn1)[C@H]1N[C@H]1C(C)(C)c1nn[nH]n1: 8
- C[C@@H](c1cc2cccnc2cn1)[C@@H]1N[C@H]1C(C)(C)c1nn[nH]n1: 2
- C[C@@H](c1cc2cccnc2cn1)[C@H]1N[C@@H]1C(C)(C)c1nn[nH]n1: 0

C12H17NO3S2 (±1.2 kJ/mol):

- C=C(C#N)[C@@]12CCCC[C@@H](S(C)(=O)=O)[C@H]1COS2: 40
- C=C(C#N)[C@@]12CCCC[C@@H](S(C)(=O)=O)[C@@H]1COS2: 8
- C=C(C#N)[C@@]12CCCC[C@H](S(C)(=O)=O)[C@H]1COS2: 7
- C=C(C#N)[C@@]12CCCC[C@H](S(C)(=O)=O)[C@@H]1COS2: 0

C8H9NOS (±0.9 kJ/mol):

- C[S@@](=O)/C=C\c1ccncc1: 18
- C[S@@](=O)/C=C/c1ccncc1: 0

C7H11NO2S (±2 kJ/mol):

- C#CC/C(=N\C[S@@](C)=O)OC: 327
- C#CCC/C(=N\C)S(C)(=O)=O: 291
- CC#C/C(CS(C)(=O)=O)=N/C: 271
- CS(=O)(=O)C[C@@H](C#N)C1CC1: 161
- C[S@@](=O)C[C@H](CC#N)CC=O: 140
- C=C(C)C[C@@H](C#N)S(C)(=O)=O: 139
- NC(=O)CC(=S)OCC1CC1: 97
- C=CCC(=S)OCNC(C)=O: 85
- C=C(C)CC(=S)OCC(N)=O: 62
- NC(=O)CC(=O)SCC1CC1: 38
- C=CCC(=O)SCNC(C)=O: 29
- C=C(C)CC(=O)SCC(N)=O: 0

C9H10O4 (±1 kJ/mol):

- C#CC[C@@H]1C(=O)OC[C@@H]1C(=O)OC: 7
- C#CC[C@@H]1C(=O)OC[C@H]1C(=O)OC: 0

C8H12O (±0.8 kJ/mol):

- C=C/C=C\C(=C)CCO: 19
- C=C/C=C/C(=C)CCO: 0